Computed conformers (isolated molecules, atoms numbered as in the SMILES, hydrogens last, from a machine-learned potential, ±0.1 kcal/mol):

O=C/C(O)=C\C(=O)Cc1cccs1:

conformer	shape	ΔE (kcal/mol)
1	O1-C2-C3-O4 -1°; C2-C3-O4-H15 1°; C3-C5-C6-O7 -8°; C5-C6-C8-C9 -59°; C6-C8-C9-C10 114°; hydrogen bond O4-H···O1 1.98 Å	0.00
2	O1-C2-C3-O4 0°; C2-C3-O4-H15 0°; C3-C5-C6-O7 5°; C5-C6-C8-C9 -64°; C6-C8-C9-C10 -63°; hydrogen bond O4-H···O1 1.98 Å	0.11
3	O1-C2-C3-O4 -1°; C2-C3-O4-H15 0°; C3-C5-C6-O7 -6°; C5-C6-C8-C9 65°; C6-C8-C9-C10 58°; hydrogen bond O4-H···O1 1.98 Å	0.12
4	O1-C2-C3-O4 0°; C2-C3-O4-H15 0°; C3-C5-C6-O7 0°; C5-C6-C8-C9 -61°; C6-C8-C9-C10 -61°; hydrogen bond O4-H···O1 1.98 Å	0.12

O=C(OCF)[C@H](O)C(F)(F)F:

conformer	shape	ΔE (kcal/mol)
1	O1-C2-O3-C4 0°; C2-O3-C4-F5 -82°; O1-C2-C6-O7 14°; C2-C6-O7-H15 -19°; C2-C6-C8-F9 -66°; hydrogen bond O7-H···O1 2.09 Å	0.00
2	O1-C2-O3-C4 2°; C2-O3-C4-F5 -175°; O1-C2-C6-O7 17°; C2-C6-O7-H15 -22°; C2-C6-C8-F9 58°; hydrogen bond O7-H···O1 2.12 Å	1.58
3	O1-C2-O3-C4 3°; C2-O3-C4-F5 84°; O1-C2-C6-O7 -145°; C2-C6-O7-H15 -45°; C2-C6-C8-F9 -173°	2.07
4	O1-C2-O3-C4 -4°; C2-O3-C4-F5 -84°; O1-C2-C6-O7 -150°; C2-C6-O7-H15 -48°; C2-C6-C8-F9 -174°	2.25
5	O1-C2-O3-C4 0°; C2-O3-C4-F5 179°; O1-C2-C6-O7 -149°; C2-C6-O7-H15 -47°; C2-C6-C8-F9 -174°	3.38

COC/C=N/CNC(C)=O:

conformer	shape	ΔE (kcal/mol)
1	C1-O2-C3-C4 66°; O2-C3-C4-N5 -135°; C4-N5-C6-N7 -116°; N5-C6-N7-C8 75°; C6-N7-C8-C9 -174°	0.00
2	C1-O2-C3-C4 178°; O2-C3-C4-N5 138°; C4-N5-C6-N7 -114°; N5-C6-N7-C8 79°; C6-N7-C8-C9 -171°	0.78
3	C1-O2-C3-C4 -73°; O2-C3-C4-N5 129°; C4-N5-C6-N7 -114°; N5-C6-N7-C8 79°; C6-N7-C8-C9 -172°	0.89
4	C1-O2-C3-C4 -72°; O2-C3-C4-N5 133°; C4-N5-C6-N7 136°; N5-C6-N7-C8 -172°; C6-N7-C8-C9 -177°	2.26
5	C1-O2-C3-C4 -178°; O2-C3-C4-N5 -135°; C4-N5-C6-N7 142°; N5-C6-N7-C8 -170°; C6-N7-C8-C9 -176°	2.44

COC/C=N\CNC(C)=O:

conformer	shape	ΔE (kcal/mol)
1	C1-O2-C3-C4 179°; O2-C3-C4-N5 178°; C4-N5-C6-N7 -179°; N5-C6-N7-C8 176°; C6-N7-C8-C9 -177°	0.00
2	C1-O2-C3-C4 -75°; O2-C3-C4-N5 167°; C4-N5-C6-N7 179°; N5-C6-N7-C8 173°; C6-N7-C8-C9 -179°	0.85
3	C1-O2-C3-C4 -67°; O2-C3-C4-N5 -43°; C4-N5-C6-N7 -161°; N5-C6-N7-C8 174°; C6-N7-C8-C9 178°	2.03

C[C@H](O)CS(C)(=O)=O:

conformer	shape	ΔE (kcal/mol)
1	C1-C2-O3-H13 -175°; C1-C2-C4-S5 -172°; C2-C4-S5-C6 75°; hydrogen bond O3-H···O7 1.99 Å	0.00
2	C1-C2-O3-H13 -178°; C1-C2-C4-S5 -167°; C2-C4-S5-C6 -167°; hydrogen bond O3-H···O8 2.04 Å	0.04
3	C1-C2-O3-H13 -68°; C1-C2-C4-S5 56°; C2-C4-S5-C6 158°; hydrogen bond O3-H···O7 2.06 Å	1.47
4	C1-C2-O3-H13 -70°; C1-C2-C4-S5 61°; C2-C4-S5-C6 -88°; hydrogen bond O3-H···O7 2.04 Å	1.95
5	C1-C2-O3-H13 55°; C1-C2-C4-S5 -71°; C2-C4-S5-C6 -169°	3.20

CCCC(=O)SCB(O)O:

conformer	shape	ΔE (kcal/mol)
1	C1-C2-C3-C4 -179°; C2-C3-C4-O5 62°; C3-C4-S6-C7 179°; C4-S6-C7-B8 -57°; S6-C7-B8-O9 -30°	0.00
2	C1-C2-C3-C4 -65°; C2-C3-C4-O5 -50°; C3-C4-S6-C7 -180°; C4-S6-C7-B8 112°; S6-C7-B8-O9 -15°	0.43
3	C1-C2-C3-C4 -179°; C2-C3-C4-O5 -92°; C3-C4-S6-C7 8°; C4-S6-C7-B8 71°; S6-C7-B8-O9 -165°	7.67
4	C1-C2-C3-C4 62°; C2-C3-C4-O5 -96°; C3-C4-S6-C7 11°; C4-S6-C7-B8 179°; S6-C7-B8-O9 15°	10.47